Enthalpies of isomers of C6H8ClNO4S, computed (isolated molecules, 298.15 K, machine-learned potential, ±1 kJ/mol)

isomer: enthalpy above the lowest of these (kJ/mol)
CS(=O)(=O)[C@@H]1C(=O)NC(=O)[C@@H]1CCl: 22
CS(=O)(=O)[C@@H]1C(=O)NC(=O)[C@H]1CCl: 0